**Isomers, calculated (gas phase, 298.15 K)**

**C15H20S3 (±3 kJ/mol)**

| isomer | relative enthalpy (kJ/mol) |
| --- | --- |
| C=C[C@]12CCSC[C@@H]1SCC[C@@H]2Cc1cccs1 | 84.4 |
| c1ccc(CS[C@H]2CSC[C@H]3CCSC[C@@H]32)cc1 | 0.0 |

**C14H27NO2Si (±3 kJ/mol)**

| isomer | relative enthalpy (kJ/mol) |
| --- | --- |
| C[Si](C)(C)C1(CO[C@@H]2C[C@H](C(N)=O)C2)CCCC1 | 0.0 |
| C=C[C@]12C[C@@]1([Si](C)(C)C)[C@H](O)C[C@]2(NC)OCC | 110.9 |

**C11H9NO2 (±1 kJ/mol)**

| isomer | relative enthalpy (kJ/mol) |
| --- | --- |
| N#C[C@H](C=O)/C=C/Oc1ccccc1 | 1.3 |
| N#C[C@H](C=O)/C=C\Oc1ccccc1 | 0.0 |

**C21H32N2O (±1.4 kJ/mol)**

| isomer | relative enthalpy (kJ/mol) |
| --- | --- |
| c1ccc(N[C@H]2CCCCO2)c(NC[C@H]2CC[C@H]3CCCC[C@H]32)c1 | 0.0 |
| c1ccc(N[C@H]2CCCCO2)c(NC[C@H]2CC[C@@H]3CCCC[C@H]32)c1 | 4.1 |
| c1ccc(N[C@H]2CCCCO2)c(NC[C@H]2CC[C@@H]3CCCC[C@@H]32)c1 | 6.1 |
| c1ccc(N[C@H]2CCCCO2)c(NC[C@H]2CC[C@H]3CCCC[C@@H]32)c1 | 15.6 |

**C8H10F2OS (±0.9 kJ/mol)**

| isomer | relative enthalpy (kJ/mol) |
| --- | --- |
| C#CC[C@H](C)O[C@]1(C(F)F)CS1 | 0.0 |
| C#CC[C@H](C)O[C@@]1(C(F)F)CS1 | 0.4 |

**C4H2BrN (±1.2 kJ/mol)**

| isomer | relative enthalpy (kJ/mol) |
| --- | --- |
| N#CCC#CBr | 29.9 |
| N#CC=C=CBr | 0.0 |
| N#CC1=C[C@H]1Br | 63.3 |

**C5H9NO2 (±0.8 kJ/mol)**

| isomer | relative enthalpy (kJ/mol) |
| --- | --- |
| CC(=O)C/C=[N+](/C)[O-] | 0.0 |
| CC(=O)C/C=[N+](\C)[O-] | 25.1 |

**C6H6BrNO2S (±2 kJ/mol)**

| isomer | relative enthalpy (kJ/mol) |
| --- | --- |
| CS(=O)(=O)c1cc(Br)ccn1 | 0.0 |
| O=[N+]([O-])[C@H](Br)Cc1cccs1 | 219.9 |
| CS(=O)(=O)c1ncccc1Br | 17.1 |
| CS(=O)(=O)c1cnccc1Br | 13.8 |